Distorted molecules, calculated positions (Å) and forces (eV/Å, ±0.009). Atoms in the order of the SMILES, hydrogens last

**O=C(O)[C@H](C[C@H]1CO1)c1cccs1**

Energy above the relaxed shape: 5.30 eV

O1: at (-2.04, -2.27, 0.48); force (0.12, 6.80, 0.17)
C2: at (-2.09, -0.89, 0.41); force (3.65, -9.85, -2.01)
O3: at (-3.17, -0.34, 0.62); force (-0.22, 6.78, -1.04)
C4: at (-1.01, -0.09, -0.17); force (1.70, -1.59, -2.47)
C5: at (-0.03, -0.95, -1.18); force (3.48, 5.36, 5.12)
C6: at (1.10, 0.03, -1.68); force (-6.71, -4.69, -8.23)
C7: at (1.40, -0.17, -3.24); force (5.63, 7.95, 7.52)
O8: at (0.62, 0.93, -2.78); force (-0.60, -1.08, 0.41)
C9: at (-0.19, 0.44, 0.91); force (0.91, 1.40, 2.03)
C10: at (0.42, -0.26, 1.99); force (-1.46, 5.58, -3.03)
C11: at (0.95, 0.74, 2.81); force (2.96, -3.39, 4.99)
C12: at (0.81, 2.07, 2.50); force (3.30, 1.39, 5.49)
S13: at (0.03, 2.18, 1.14); force (-2.85, -0.32, -4.33)
H14: at (-3.68, -0.96, 0.98); force (-4.28, -4.39, 2.58)
H15: at (-1.43, 0.61, -0.89); force (-0.07, 0.54, 0.62)
H16: at (0.50, -1.73, -0.71); force (0.28, -1.24, 1.16)
H17: at (-0.58, -1.31, -1.89); force (-3.22, -2.04, -4.83)
H18: at (1.68, 0.55, -1.14); force (4.54, 3.11, 4.33)
H19: at (1.04, -0.87, -3.76); force (-3.05, -5.31, -3.88)
H20: at (2.46, 0.25, -3.40); force (-1.61, -1.34, -0.58)
H21: at (0.54, -1.26, 1.97); force (0.25, -2.92, 0.58)
H22: at (1.52, 0.24, 3.76); force (-1.24, 2.06, -2.08)
H23: at (1.27, 2.99, 3.22); force (-1.51, -2.80, -2.52)

**O=C/C=C/C=N/F**

Energy above the relaxed shape: 2.04 eV

O1: at (-1.50, -3.05, -0.12); force (0.60, 1.72, -0.56)
C2: at (-0.84, -2.07, -0.48); force (0.25, -2.93, 0.22)
C3: at (-0.63, -0.90, 0.34); force (4.35, 3.70, -6.13)
C4: at (0.24, 0.16, -0.35); force (-5.60, -2.51, 8.26)
C5: at (0.47, 1.41, 0.39); force (-4.08, -1.93, 4.38)
N6: at (1.20, 2.17, -0.20); force (3.15, 5.31, -0.77)
F7: at (1.33, 3.51, 0.67); force (-0.34, -2.39, -1.34)
H8: at (-0.20, -2.18, -1.43); force (-0.83, 0.59, 0.83)
H9: at (-1.12, -0.73, 1.22); force (-1.12, 0.45, 2.17)
H10: at (0.77, 0.01, -1.16); force (2.16, -0.97, -4.02)
H11: at (-0.06, 1.71, 1.47); force (1.47, -1.04, -3.03)

**CC(=O)[C@H]1C=CC=CC1=O**

Energy above the relaxed shape: 3.70 eV

C1: at (2.47, 1.14, -0.02); force (-7.87, 3.68, 2.24)
C2: at (1.24, 0.27, -0.63); force (5.22, -1.12, -3.36)
O3: at (1.58, -0.50, -1.62); force (-2.16, 2.70, 3.99)
C4: at (-0.14, 0.57, -0.22); force (0.50, 1.99, 4.97)
C5: at (-1.09, 0.23, -1.20); force (-3.41, -5.77, 4.25)
C6: at (-1.94, -0.84, -0.95); force (0.51, -0.37, -0.19)
C7: at (-1.80, -1.65, 0.40); force (-6.52, -0.73, -8.86)
C8: at (-1.07, -1.35, 1.35); force (3.66, 5.53, -0.67)
C9: at (-0.31, -0.14, 1.29); force (3.12, 1.47, -1.61)
O10: at (0.43, 0.32, 2.16); force (-1.47, -0.56, -0.43)
H11: at (2.15, 2.25, -0.45); force (1.50, -2.70, 0.66)
H12: at (3.31, 0.70, -0.28); force (3.94, -1.43, -1.40)
H13: at (2.34, 1.33, 1.14); force (0.38, -0.73, -2.25)
H14: at (-0.19, 1.68, 0.20); force (0.22, -1.84, -1.39)
H15: at (-1.14, 0.72, -2.02); force (-0.27, 3.10, -5.48)
H16: at (-2.68, -1.27, -1.77); force (1.66, 1.11, 2.04)
H17: at (-2.61, -2.39, 0.42); force (0.84, -0.22, 0.33)
H18: at (-1.04, -1.80, 2.16); force (0.15, -4.11, 7.19)

**O=CCP(=O)(O)O**

Energy above the relaxed shape: 0.67 eV

O1: at (-0.51, 1.99, 0.42); force (3.92, 0.06, -1.47)
C2: at (0.67, 1.65, 0.03); force (-8.58, -5.54, 4.03)
C3: at (0.98, 0.11, 0.17); force (0.79, 1.54, -0.49)
P4: at (-0.38, -1.06, 0.05); force (-0.16, 0.43, -0.06)
O5: at (-0.04, -2.45, 0.25); force (0.06, 0.03, 0.02)
O6: at (-1.46, -0.51, 1.05); force (-0.01, -0.07, -0.01)
O7: at (-0.92, -0.71, -1.41); force (0.00, -0.04, -0.01)
H8: at (1.34, 2.26, -0.31); force (3.84, 3.90, -2.02)
H9: at (1.45, -0.04, 1.15); force (0.01, 0.01, -0.01)
H10: at (1.73, -0.12, -0.58); force (0.07, -0.31, 0.04)
H11: at (-1.52, 0.46, 0.99); force (0.08, -0.01, -0.02)
H12: at (-1.25, -1.50, -1.86); force (-0.01, -0.01, 0.00)

**C/N=C(\C[SiH3])S(C)(=O)=O**

Energy above the relaxed shape: 2.94 eV

C1: at (0.11, -1.63, 1.63); force (-2.41, -6.54, 3.40)
N2: at (-0.27, -0.43, 1.35); force (-0.47, 7.96, -2.22)
C3: at (-0.31, 0.01, 0.14); force (-0.75, -4.00, 0.24)
C4: at (-0.37, -0.86, -1.09); force (1.95, -3.05, 0.23)
Si5: at (1.45, -1.06, -2.00); force (-1.25, -1.24, 2.74)
S6: at (-0.62, 1.62, -0.25); force (-1.44, 6.84, -6.52)
C7: at (-0.59, 2.58, 1.22); force (4.88, -2.43, -0.32)
O8: at (-2.01, 1.89, -0.84); force (3.40, -1.80, 2.01)
O9: at (0.46, 2.17, -1.27); force (-2.75, -2.67, 3.93)
H10: at (0.85, -2.09, 1.06); force (1.79, -0.54, -1.04)
H11: at (-0.80, -2.33, 1.44); force (1.15, 0.58, 0.33)
H12: at (0.25, -1.74, 2.74); force (0.40, -0.16, -0.99)
H13: at (-0.79, -1.99, -0.96); force (1.12, 2.53, 0.52)
H14: at (-1.05, -0.49, -1.78); force (-0.91, 1.11, -1.28)
H15: at (1.58, 0.10, -2.80); force (0.36, 0.61, -0.92)
H16: at (1.36, -2.45, -2.59); force (0.27, 0.78, -0.11)
H17: at (2.49, -1.09, -0.83); force (-0.81, 0.05, -1.10)
H18: at (-1.32, 2.16, 1.77); force (-2.77, -0.91, 2.25)
H19: at (0.42, 2.33, 1.71); force (-1.46, 0.78, -0.59)
H20: at (-0.69, 3.55, 0.92); force (-0.30, 2.09, -0.55)

**CC(=O)O[C@@H]1CC[C@@H](Br)CC1**

Energy above the relaxed shape: 1.18 eV

C1: at (-0.13, -3.32, -0.91); force (-0.37, 0.01, -0.56)
C2: at (0.22, -2.37, 0.20); force (-10.29, 3.11, -13.64)
O3: at (0.85, -2.60, 1.02); force (11.56, -4.19, 14.90)
O4: at (-0.38, -1.18, 0.02); force (-0.88, 1.28, -0.55)
C5: at (-0.11, -0.17, 1.02); force (-0.03, -0.22, -0.23)
C6: at (-1.25, 0.82, 0.94); force (-0.01, 0.03, 0.08)
C7: at (-1.27, 1.56, -0.39); force (0.01, -0.02, -0.03)
C8: at (0.06, 2.22, -0.71); force (-0.01, -0.04, 0.03)
Br9: at (0.36, 3.74, 0.51); force (0.00, 0.01, 0.01)
C10: at (1.21, 1.24, -0.60); force (0.02, -0.01, 0.02)
C11: at (1.23, 0.50, 0.73); force (-0.03, 0.02, 0.00)
H12: at (-1.21, -3.43, -0.97); force (0.02, -0.03, -0.05)
H13: at (0.21, -2.91, -1.86); force (-0.03, -0.05, -0.02)
H14: at (0.34, -4.28, -0.73); force (0.01, 0.00, 0.01)
H15: at (-0.08, -0.66, 1.99); force (-0.01, 0.04, 0.05)
H16: at (-1.14, 1.53, 1.76); force (-0.01, 0.00, -0.02)
H17: at (-2.20, 0.30, 1.09); force (0.02, 0.00, -0.01)
H18: at (-1.47, 0.85, -1.20); force (0.01, 0.01, 0.02)
H19: at (-2.07, 2.30, -0.41); force (0.00, 0.01, 0.00)
H20: at (0.04, 2.69, -1.69); force (0.00, 0.01, -0.02)
H21: at (2.16, 1.75, -0.77); force (0.00, 0.01, 0.00)
H22: at (1.09, 0.52, -1.42); force (-0.01, 0.00, 0.00)
H23: at (1.44, 1.20, 1.54); force (0.03, 0.03, 0.01)
H24: at (2.02, -0.25, 0.74); force (0.02, 0.00, -0.01)